**Enthalpies of isomers (computed, isolated molecules, 298.15 K, from a machine-learned potential, ±0.3 kcal/mol)**

C9H16OS:

isomer: relative enthalpy (kcal/mol)
CS[C@H]1CC[C@@H](C(C)=O)CC1: 0.7
CS[C@H]1CC[C@H](C(C)=O)CC1: 0.0

C10H21NO2:

CC(C)[C@@H]1C[C@@H](CCO)OC[C@@H]1N: 5.2
CC(C)[C@@H]1C[C@H](CCO)OC[C@H]1N: 0.1
CC(C)[C@@H]1C[C@H](CCO)OC[C@@H]1N: 0.0

C13H14O4:

Cc1ccc([C@@H]2COC(=O)[C@H]2CC(=O)O)cc1: 1.0
Cc1ccc([C@@H]2COC(=O)[C@@H]2CC(=O)O)cc1: 0.0

C11H15F3O2:

O=C(O)[C@@H]1CC[C@@H]2[C@@H]1CCC[C@@H]2C(F)(F)F: 3.1
O=C(O)[C@@H]1CC[C@@H]2[C@H]1CCC[C@H]2C(F)(F)F: 1.4
O=C(O)[C@@H]1CC[C@@H]2[C@H]1CCC[C@@H]2C(F)(F)F: 0.7
O=C(O)[C@@H]1CC[C@@H]2[C@@H]1CCC[C@H]2C(F)(F)F: 0.0

C17H26N6O:

O=C(Nc1cncnn1)N[C@@H]1[C@@H]2CCCC[C@H]2[C@H]2CCNCC[C@@H]21: 6.4
O=C(Nc1cncnn1)N[C@@H]1[C@@H]2CCCC[C@@H]2[C@@H]2CCNCC[C@H]21: 4.5
O=C(Nc1cncnn1)N[C@@H]1[C@@H]2CCCC[C@H]2[C@@H]2CCNCC[C@@H]21: 3.4
O=C(Nc1cncnn1)N[C@@H]1[C@@H]2CCCC[C@H]2[C@@H]2CCNCC[C@H]21: 0.0

C12H18ClF3S:

CC(C)[C@@H]1CC[C@@H]2S[C@H](Cl)C[C@@H]2[C@@H]1C(F)(F)F: 5.2
CC(C)[C@@H]1CC[C@@H]2S[C@@H](Cl)C[C@@H]2[C@@H]1C(F)(F)F: 3.8
CC(C)[C@@H]1CC[C@@H]2S[C@@H](Cl)C[C@H]2[C@H]1C(F)(F)F: 1.7
CC(C)[C@@H]1CC[C@@H]2S[C@H](Cl)C[C@H]2[C@H]1C(F)(F)F: 0.0

C18H20N2O2:

NC[C@@]1(C(=O)Nc2ccccc2)CC[C@H](O)c2ccccc21: 0.3
NC[C@@]1(C(=O)Nc2ccccc2)CC[C@@H](O)c2ccccc21: 0.0

C7H8O2:

O=C[C@H]1C=C[C@@H](O)C=C1: 0.5
O=C[C@H]1C=C[C@H](O)C=C1: 0.0